**Geometry and vibrations of CC(=O)[C@@H](O)c1ccc(Cl)cc1, C9H9ClO2 (calculated, isolated molecules, Å, at the energy minimum)**

21
C9H9ClO2
H 0.57 -3.15 1.34
C 0.37 0.13 0.47
H 3.00 -0.94 -1.40
H -0.74 -1.09 1.83
C 2.17 -0.97 -0.70
O -2.82 1.35 0.48
H 1.69 1.10 -0.91
O -0.80 1.49 2.09
H -0.86 1.81 -1.97
H -2.60 1.38 -2.05
C 1.85 -2.16 -0.06
C -1.76 1.30 -0.09
Cl 2.77 -3.58 -0.40
C 0.07 -1.07 1.11
H -1.76 1.55 2.12
C -1.64 1.16 -1.58
H 0.08 2.24 0.39
C 0.80 -2.22 0.85
C 1.43 0.17 -0.43
C -0.47 1.36 0.73
H -1.35 0.13 -1.82

Vibrational wavenumbers, cm⁻¹: 38, 58, 61, 109, 155, 177, 277, 294, 339, 352, 415, 416, 470, 480, 538, 559, 635, 643, 716, 732, 802, 841, 848, 877, 964, 984, 986, 1035, 1043, 1115, 1120, 1142, 1193, 1209, 1227, 1262, 1307, 1323, 1365, 1400, 1428, 1438, 1472, 1483, 1530, 1624, 1646, 1770, 2993, 3051, 3123, 3166, 3175, 3198, 3213, 3215, 3687
Zero-point energy: 101.1 kcal/mol
Entropy at 298.15 K (vibrations below 60 cm^-1 counted as 60): 448.9 J/(mol K)
Rotational constants (GHz): 2.000, 0.389, 0.371